Relaxed molecules, computed positions (Å). Atoms in the order of the SMILES, hydrogens last

# N#CCCOC(=O)/C=C/Cc1ccccc1

Double bonds: C6=O7, C8=C9
Triple bond: N1#C2
Aromatic bonds: C11:C12, C11:C16, C12:C13, C13:C14, C14:C15, C15:C16

C8=C9 E: C6 and C10 on opposite sides

{"atoms": ["N", "C", "C", "C", "O", "C", "O", "C", "C", "C", "C", "C", "C", "C", "C", "C", "H", "H", "H", "H", "H", "H", "H", "H", "H", "H", "H", "H", "H"],
 "positions": [[0.097, 4.588, 1.927], [1.139, 4.136, 1.712], [2.455, 3.553, 1.452], [2.574, 2.141, 2.007], [1.605, 1.27, 1.427], [1.906, 0.819, 0.188], [2.918, 1.126, -0.395], [0.845, -0.073, -0.311], [0.978, -0.658, -1.503], [-0.013, -1.593, -2.13], [-1.252, -1.828, -1.315], [-1.312, -2.87, -0.392], [-2.445, -3.061, 0.391], [-3.534, -2.206, 0.261], [-3.482, -1.16, -0.653], [-2.348, -0.974, -1.435], [2.637, 3.541, 0.379], [3.214, 4.184, 1.914], [3.574, 1.762, 1.81], [2.367, 2.123, 3.073], [-0.017, -0.226, 0.323], [1.878, -0.445, -2.071], [-0.281, -1.193, -3.112], [0.495, -2.541, -2.326], [-0.466, -3.537, -0.287], [-2.478, -3.876, 1.1], [-4.416, -2.354, 0.868], [-4.325, -0.49, -0.76], [-2.31, -0.156, -2.144]]}

# CC(C)C[SiH2]C1CC1

{"atoms": ["C", "C", "C", "C", "Si", "C", "C", "C", "H", "H", "H", "H", "H", "H", "H", "H", "H", "H", "H", "H", "H", "H", "H", "H"],
 "positions": [[-1.011, -1.08, 1.531], [0.329, -1.21, 0.815], [1.107, -2.398, 1.369], [0.146, -1.344, -0.702], [-0.534, 0.162, -1.586], [0.436, 1.682, -1.177], [-0.223, 3.042, -1.291], [0.077, 2.482, 0.061], [-1.62, -1.969, 1.356], [-1.578, -0.217, 1.183], [-0.868, -0.977, 2.606], [0.909, -0.303, 1.01], [2.087, -2.48, 0.9], [0.566, -3.326, 1.18], [1.251, -2.307, 2.446], [1.112, -1.569, -1.164], [-0.494, -2.208, -0.916], [-0.508, -0.097, -3.044], [-1.939, 0.443, -1.201], [1.494, 1.674, -1.413], [-1.256, 3.077, -1.605], [0.385, 3.861, -1.645], [-0.755, 2.141, 0.661], [0.887, 2.921, 0.622]]}